# Conformers (computed, isolated molecules, atoms numbered as in the SMILES, hydrogens last, machine-learned potential, ±0.4 kJ/mol)

## F/C(=N/c1cnoc1)c1cccc2cnncc12

conformer	shape	ΔE (kJ/mol)
1	C2-N3-C4-C5 -32°; F1-C2-C9-C10 -57°	0.0
2	C2-N3-C4-C5 32°; F1-C2-C9-C10 -124°	0.3
3	C2-N3-C4-C5 -143°; F1-C2-C9-C10 -122°	2.7
4	C2-N3-C4-C5 -147°; F1-C2-C9-C10 56°	2.7

## CC(=O)NCCCCC(F)(F)F

conformer	shape	ΔE (kJ/mol)
1	C1-C2-N4-C5 -177°; C2-N4-C5-C6 -100°; N4-C5-C6-C7 64°; C5-C6-C7-C8 62°; C6-C7-C8-C9 60°	0.0
2	C1-C2-N4-C5 -179°; C2-N4-C5-C6 101°; N4-C5-C6-C7 -61°; C5-C6-C7-C8 -65°; C6-C7-C8-C9 -173°	0.2
3	C1-C2-N4-C5 178°; C2-N4-C5-C6 -75°; N4-C5-C6-C7 -63°; C5-C6-C7-C8 178°; C6-C7-C8-C9 -179°	2.8
4	C1-C2-N4-C5 177°; C2-N4-C5-C6 -78°; N4-C5-C6-C7 178°; C5-C6-C7-C8 -180°; C6-C7-C8-C9 -177°	3.2
5	C1-C2-N4-C5 -177°; C2-N4-C5-C6 80°; N4-C5-C6-C7 -177°; C5-C6-C7-C8 68°; C6-C7-C8-C9 176°	4.9